Conformers, calculated (isolated molecules, atoms numbered as in the SMILES, hydrogens last, machine-learned potential, ±0.4 kJ/mol)

**C=CC/C=C\[C@H]1C[C@@H]1C#N**

{"conformer": "1", "shape": "C1-C2-C3-C4 10°; C2-C3-C4-C5 -92°; C4-C5-C6-C7 149°", "energy_above_the_lowest_kj_per_mol": 0.00}
{"conformer": "2", "shape": "C1-C2-C3-C4 -126°; C2-C3-C4-C5 107°; C4-C5-C6-C7 -133°", "energy_above_the_lowest_kj_per_mol": 2.04}
{"conformer": "3", "shape": "C1-C2-C3-C4 10°; C2-C3-C4-C5 -109°; C4-C5-C6-C7 46°", "energy_above_the_lowest_kj_per_mol": 2.60}
{"conformer": "4", "shape": "C1-C2-C3-C4 114°; C2-C3-C4-C5 115°; C4-C5-C6-C7 -145°", "energy_above_the_lowest_kj_per_mol": 5.64}
{"conformer": "5", "shape": "C1-C2-C3-C4 -115°; C2-C3-C4-C5 -117°; C4-C5-C6-C7 -147°", "energy_above_the_lowest_kj_per_mol": 5.91}

**C=C(C)CC(=C=O)CC(=O)O**

{"conformer": "1", "shape": "C1-C2-C4-C5 -106°; C2-C4-C5-C6 -115°; C4-C5-C8-C9 -82°; C5-C8-C9-O10 -31°; C8-C9-O11-H21 177°", "energy_above_the_lowest_kj_per_mol": 0.00}
{"conformer": "2", "shape": "C1-C2-C4-C5 108°; C2-C4-C5-C6 116°; C4-C5-C8-C9 -71°; C5-C8-C9-O10 80°; C8-C9-O11-H21 177°", "energy_above_the_lowest_kj_per_mol": 1.28}
{"conformer": "3", "shape": "C1-C2-C4-C5 -15°; C2-C4-C5-C6 111°; C4-C5-C8-C9 -67°; C5-C8-C9-O10 0°; C8-C9-O11-H21 -180°", "energy_above_the_lowest_kj_per_mol": 2.64}

**CC(=O)[C@H](O)C(=O)OCC(C)C**

{"conformer": "1", "shape": "C1-C2-C4-O5 -167°; C2-C4-O5-H17 -16°; C2-C4-C6-O7 -84°; C4-C6-O8-C9 -176°; C6-O8-C9-C10 84°; hydrogen bond O5-H···O3 2.01 Å", "energy_above_the_lowest_kj_per_mol": 0.00}
{"conformer": "2", "shape": "C1-C2-C4-O5 -167°; C2-C4-O5-H17 -16°; C2-C4-C6-O7 -82°; C4-C6-O8-C9 -177°; C6-O8-C9-C10 84°; hydrogen bond O5-H···O3 2.01 Å", "energy_above_the_lowest_kj_per_mol": 0.11}
{"conformer": "3", "shape": "C1-C2-C4-O5 -167°; C2-C4-O5-H17 -14°; C2-C4-C6-O7 -80°; C4-C6-O8-C9 -179°; C6-O8-C9-C10 -177°; hydrogen bond O5-H···O3 1.99 Å", "energy_above_the_lowest_kj_per_mol": 0.72}
{"conformer": "4", "shape": "C1-C2-C4-O5 34°; C2-C4-O5-H17 -118°; C2-C4-C6-O7 116°; C4-C6-O8-C9 178°; C6-O8-C9-C10 -179°; hydrogen bond O5-H···O7 2.02 Å", "energy_above_the_lowest_kj_per_mol": 1.26}
{"conformer": "5", "shape": "C1-C2-C4-O5 -168°; C2-C4-O5-H17 -16°; C2-C4-C6-O7 -86°; C4-C6-O8-C9 -176°; C6-O8-C9-C10 104°; hydrogen bond O5-H···O3 2.01 Å", "energy_above_the_lowest_kj_per_mol": 1.51}

**CC/C=C/C=C/C=C/C1CC1**

{"conformer": "1", "shape": "C1-C2-C3-C4 120°; C3-C4-C5-C6 180°; C5-C6-C7-C8 180°; C7-C8-C9-C10 19°", "energy_above_the_lowest_kj_per_mol": 0.00}
{"conformer": "2", "shape": "C1-C2-C3-C4 0°; C3-C4-C5-C6 -180°; C5-C6-C7-C8 180°; C7-C8-C9-C10 89°", "energy_above_the_lowest_kj_per_mol": 0.60}
{"conformer": "3", "shape": "C1-C2-C3-C4 2°; C3-C4-C5-C6 -179°; C5-C6-C7-C8 -21°; C7-C8-C9-C10 147°", "energy_above_the_lowest_kj_per_mol": 8.96}
{"conformer": "4", "shape": "C1-C2-C3-C4 -120°; C3-C4-C5-C6 28°; C5-C6-C7-C8 -180°; C7-C8-C9-C10 -91°", "energy_above_the_lowest_kj_per_mol": 13.18}
{"conformer": "5", "shape": "C1-C2-C3-C4 -116°; C3-C4-C5-C6 -179°; C5-C6-C7-C8 -13°; C7-C8-C9-C10 24°", "energy_above_the_lowest_kj_per_mol": 14.69}

**CC/C=C/C=C/C=C\C1CC1**

{"conformer": "1", "shape": "C1-C2-C3-C4 119°; C3-C4-C5-C6 180°; C5-C6-C7-C8 179°; C7-C8-C9-C10 59°", "energy_above_the_lowest_kj_per_mol": 0.00}
{"conformer": "2", "shape": "C1-C2-C3-C4 -1°; C3-C4-C5-C6 180°; C5-C6-C7-C8 -179°; C7-C8-C9-C10 -75°", "energy_above_the_lowest_kj_per_mol": 1.05}
{"conformer": "3", "shape": "C1-C2-C3-C4 118°; C3-C4-C5-C6 180°; C5-C6-C7-C8 180°; C7-C8-C9-C10 36°", "energy_above_the_lowest_kj_per_mol": 5.33}
{"conformer": "4", "shape": "C1-C2-C3-C4 -119°; C3-C4-C5-C6 -180°; C5-C6-C7-C8 38°; C7-C8-C9-C10 -134°", "energy_above_the_lowest_kj_per_mol": 5.77}
{"conformer": "5", "shape": "C1-C2-C3-C4 -1°; C3-C4-C5-C6 -179°; C5-C6-C7-C8 36°; C7-C8-C9-C10 161°", "energy_above_the_lowest_kj_per_mol": 6.44}